# Electron affinities of radicals (calculated, isolated molecules, 298.15 K, ±0.5 kcal/mol)

| radical | anion | electron affinity (kcal/mol) |
| --- | --- | --- |
| Cc1cc([O])c(S(C)(=O)=O)o1 | Cc1cc([O-])c(S(C)(=O)=O)o1 | 64.2 |
| [CH2]S(=O)(=O)c1oc(C)cc1O | [CH2-]S(=O)(=O)c1oc(C)cc1O | 58.3 |
| Cc1oc(C([O])=O)cc1N(C)C | Cc1oc(C(=O)[O-])cc1N(C)C | 83.3 |
| Cc1oc([NH])cc1N | Cc1oc([NH-])cc1N | 23.1 |
| Cc1oc(N)cc1[NH] | Cc1oc(N)cc1[NH-] | 18.7 |